# Computed conformers (gas phase, atoms numbered as in the SMILES, hydrogens last, ±0.1 kcal/mol)

## CS(=O)(=O)[C@]12CC[C@@H](C(=O)N[C@H]3NCCS3)[C@@H]1CCS2

conformer: shape | relative energy (kcal/mol)
1: C1-S2-C5-C6 -76°; C7-C8-C9-O10 39°; C8-C9-N11-C12 -164°; C9-N11-C12-N13 -58°; hydrogen bond N13-H···O10 2.10 Å | 0.00
2: C1-S2-C5-C6 -76°; C7-C8-C9-O10 69°; C8-C9-N11-C12 178°; C9-N11-C12-N13 176° | 0.17
3: C1-S2-C5-C6 -77°; C7-C8-C9-O10 65°; C8-C9-N11-C12 175°; C9-N11-C12-N13 110° | 0.56
4: C1-S2-C5-C6 -76°; C7-C8-C9-O10 54°; C8-C9-N11-C12 180°; C9-N11-C12-N13 107° | 0.56

## Cc1ccc([C@H](Br)Cc2ccc(Cl)cc2)cc1

1: C4-C5-C6-Br7 -125°; C5-C6-C8-C9 -64°; C6-C8-C9-C10 -88° | 0.00
2: C4-C5-C6-Br7 -127°; C5-C6-C8-C9 -61°; C6-C8-C9-C10 -84° | 0.02
3: C4-C5-C6-Br7 -127°; C5-C6-C8-C9 -62°; C6-C8-C9-C10 93° | 0.06
4: C4-C5-C6-Br7 -118°; C5-C6-C8-C9 -173°; C6-C8-C9-C10 74° | 1.12
5: C4-C5-C6-Br7 -137°; C5-C6-C8-C9 58°; C6-C8-C9-C10 -89° | 1.13

## C#CCCC(=O)/C=C/Cc1ccccc1

1: C2-C3-C4-C5 180°; C3-C4-C5-O6 1°; C4-C5-C7-C8 0°; C7-C8-C9-C10 0°; C8-C9-C10-C11 -89° | 0.00
2: C2-C3-C4-C5 -179°; C3-C4-C5-O6 -1°; C4-C5-C7-C8 0°; C7-C8-C9-C10 -120°; C8-C9-C10-C11 -99° | 0.02
3: C2-C3-C4-C5 180°; C3-C4-C5-O6 1°; C4-C5-C7-C8 177°; C7-C8-C9-C10 -122°; C8-C9-C10-C11 -127° | 0.54
4: C2-C3-C4-C5 -180°; C3-C4-C5-O6 2°; C4-C5-C7-C8 -176°; C7-C8-C9-C10 -117°; C8-C9-C10-C11 -90° | 0.60
5: C2-C3-C4-C5 -71°; C3-C4-C5-O6 -17°; C4-C5-C7-C8 1°; C7-C8-C9-C10 -118°; C8-C9-C10-C11 -99° | 1.07

## C#Cc1ccc(S(C)(=O)=O)c([N+](=O)[O-])c1

1: C5-C6-S7-C8 -102°; C6-C11-N12-O13 130° | 0.00
2: C5-C6-S7-C8 33°; C6-C11-N12-O13 132° | 5.81

## COC(CF)(CC(=O)O)OC

1: C1-O2-C3-C4 54°; O2-C3-C4-F5 165°; O2-C3-C6-C7 -62°; C3-C6-C7-O8 -22°; C6-C7-O9-H19 177° | 0.00
2: C1-O2-C3-C4 178°; O2-C3-C4-F5 -53°; O2-C3-C6-C7 176°; C3-C6-C7-O8 64°; C6-C7-O9-H19 180° | 0.85
3: C1-O2-C3-C4 177°; O2-C3-C4-F5 54°; O2-C3-C6-C7 173°; C3-C6-C7-O8 -132°; C6-C7-O9-H19 -7°; hydrogen bond O9-H···O10 1.82 Å | 0.87
4: C1-O2-C3-C4 177°; O2-C3-C4-F5 -68°; O2-C3-C6-C7 54°; C3-C6-C7-O8 -68°; C6-C7-O9-H19 -179° | 0.89
5: C1-O2-C3-C4 62°; O2-C3-C4-F5 -75°; O2-C3-C6-C7 -164°; C3-C6-C7-O8 -69°; C6-C7-O9-H19 -179° | 1.67

## CC(C)CN(C=O)COC(F)(F)F

1: C1-C2-C4-N5 -174°; C2-C4-N5-C6 -106°; C4-N5-C6-O7 5°; C4-N5-C8-O9 75°; N5-C8-O9-C10 -157° | 0.00
2: C1-C2-C4-N5 57°; C2-C4-N5-C6 -102°; C4-N5-C6-O7 -1°; C4-N5-C8-O9 -83°; N5-C8-O9-C10 160° | 0.07
3: C1-C2-C4-N5 58°; C2-C4-N5-C6 -102°; C4-N5-C6-O7 -1°; C4-N5-C8-O9 -83°; N5-C8-O9-C10 174° | 0.08
4: C1-C2-C4-N5 176°; C2-C4-N5-C6 -83°; C4-N5-C6-O7 5°; C4-N5-C8-O9 73°; N5-C8-O9-C10 -169° | 0.12
5: C1-C2-C4-N5 176°; C2-C4-N5-C6 -71°; C4-N5-C6-O7 1°; C4-N5-C8-O9 -83°; N5-C8-O9-C10 160° | 1.14